# Geometry and vibrations, calculated (gas phase, Å, at the energy minimum)

## C[S@](=O)[C@@H](c1ccccc1)C(F)F, C9H10F2OS

Harmonic vibrations (cm^-1): 49, 61, 63, 87, 140, 154, 215, 247, 262, 272, 330, 374, 410, 413, 497, 517, 564, 626, 644, 701, 711, 729, 798, 860, 869, 932, 951, 964, 989, 1010, 1018, 1051, 1077, 1102, 1111, 1123, 1145, 1175, 1189, 1206, 1225, 1290, 1332, 1336, 1369, 1387, 1429, 1450, 1470, 1489, 1534, 1630, 1652, 3044, 3066, 3123, 3150, 3161, 3173, 3187, 3197, 3207, 3214
Zero-point energy: 459 kJ/mol
Entropy at 298.15 K (vibrations below 60 cm^-1 counted as 60): 469.9 J/(mol K)
Rotational constants (GHz): 0.981, 0.568, 0.449

23
C[S@](=O)[C@@H](c1ccccc1)C(F)F
C 0.2577 0.1572 2.5949
S -0.6050 -1.2970 1.9979
O 0.4317 -2.2824 1.6073
C -1.2416 -0.5486 0.4338
C -0.1886 0.1393 -0.3778
C -0.2755 1.5148 -0.5931
C 0.6987 2.1788 -1.3282
C 1.7735 1.4709 -1.8550
C 1.8685 0.1002 -1.6413
C 0.8945 -0.5674 -0.9070
C -1.9225 -1.6686 -0.3306
F -2.8998 -2.2190 0.4343
F -2.5224 -1.1544 -1.4326
H 1.0333 0.4370 1.8859
H 0.6957 -0.1317 3.5472
H -0.4554 0.9673 2.7418
H -2.0212 0.1517 0.7430
H -1.1150 2.0657 -0.1886
H 0.6152 3.2436 -1.4927
H 2.5294 1.9842 -2.4319
H 2.7033 -0.4542 -2.0455
H 0.9876 -1.6275 -0.7224
H -1.2421 -2.4598 -0.6395

## C[S@](=O)[C@H](c1ccccc1)[C@H]1CO1, C10H12O2S

Harmonic vibrations (cm^-1): 36, 57, 70, 100, 139, 158, 216, 243, 259, 268, 335, 363, 384, 410, 498, 518, 624, 628, 698, 710, 714, 784, 839, 861, 865, 879, 933, 950, 970, 980, 990, 1009, 1018, 1051, 1094, 1097, 1102, 1135, 1158, 1174, 1182, 1190, 1205, 1215, 1272, 1289, 1332, 1339, 1368, 1438, 1451, 1472, 1488, 1533, 1533, 1631, 1652, 3050, 3067, 3114, 3154, 3156, 3170, 3171, 3185, 3195, 3203, 3210, 3212
Zero-point energy: 525 kJ/mol
Entropy at 298.15 K (vibrations below 60 cm^-1 counted as 60): 468.2 J/(mol K)
Rotational constants (GHz): 1.131, 0.514, 0.430

25
C[S@](=O)[C@H](c1ccccc1)[C@H]1CO1
C -2.8247 1.6962 0.9682
S -1.9009 1.1106 -0.4561
O -2.6227 -0.0887 -0.9540
C -0.4249 0.4911 0.4498
C 0.6101 0.0640 -0.5550
C 1.8376 0.7228 -0.6132
C 2.8123 0.3239 -1.5210
C 2.5652 -0.7379 -2.3834
C 1.3412 -1.3962 -2.3344
C 0.3663 -1.0014 -1.4256
C -0.8076 -0.6279 1.3801
C 0.0581 -0.9634 2.5057
O -1.1642 -0.2447 2.7127
H -2.2736 2.4997 1.4537
H -3.7656 2.0715 0.5737
H -2.9993 0.8744 1.6570
H -0.0558 1.3349 1.0367
H 2.0321 1.5506 0.0569
H 3.7603 0.8417 -1.5542
H 3.3208 -1.0489 -3.0907
H 1.1415 -2.2185 -3.0068
H -0.5931 -1.4992 -1.4054
H -1.4377 -1.3980 0.9498
H 0.0650 -1.9730 2.8936
H 0.9595 -0.3837 2.6620

## C[S@](=O)[C@H](c1ccccc1)[C@@H]1CO1, C10H12O2S

Harmonic vibrations (cm^-1): 53, 60, 69, 84, 142, 172, 207, 250, 263, 278, 316, 361, 401, 414, 471, 539, 624, 664, 699, 713, 755, 770, 817, 857, 861, 894, 935, 950, 969, 974, 990, 1009, 1017, 1050, 1080, 1099, 1101, 1111, 1167, 1174, 1180, 1183, 1204, 1236, 1280, 1319, 1330, 1348, 1376, 1427, 1455, 1470, 1487, 1528, 1533, 1629, 1651, 3042, 3044, 3115, 3150, 3156, 3161, 3172, 3186, 3196, 3207, 3212, 3217
Zero-point energy: 525 kJ/mol
Entropy at 298.15 K (vibrations below 60 cm^-1 counted as 60): 468.2 J/(mol K)
Rotational constants (GHz): 1.034, 0.584, 0.449

25
C[S@](=O)[C@H](c1ccccc1)[C@@H]1CO1
C -2.0873 0.9838 1.7207
S -2.0324 1.2962 -0.0467
O -3.4008 1.0447 -0.5608
C -1.0607 -0.2009 -0.4912
C 0.3048 -0.1553 0.1225
C 1.1763 0.9073 -0.1311
C 2.4263 0.9465 0.4780
C 2.8207 -0.0692 1.3418
C 1.9588 -1.1305 1.5973
C 0.7079 -1.1696 0.9929
C -1.1156 -0.3120 -1.9959
C -0.0336 -0.9225 -2.7641
O -0.2080 0.4981 -2.7413
H -2.7096 1.7668 2.1463
H -2.5445 0.0100 1.8893
H -1.0833 1.0293 2.1362
H -1.6454 -1.0281 -0.0781
H 0.8782 1.6909 -0.8115
H 3.0927 1.7726 0.2745
H 3.7931 -0.0351 1.8118
H 2.2587 -1.9254 2.2654
H 0.0373 -1.9950 1.1953
H -2.1225 -0.3339 -2.3965
H -0.2576 -1.3920 -3.7126
H 0.8465 -1.2766 -2.2421

## C[S@](=O)[C@@H](c1ccccc1)S(C)(=O)=O, C9H12O3S2

Harmonic vibrations (cm^-1): 42, 64, 78, 87, 138, 163, 209, 212, 240, 245, 248, 262, 285, 344, 376, 399, 413, 469, 501, 534, 622, 631, 689, 700, 712, 729, 776, 848, 861, 866, 947, 953, 974, 987, 992, 997, 1014, 1020, 1053, 1100, 1104, 1145, 1174, 1178, 1208, 1213, 1269, 1330, 1334, 1354, 1370, 1377, 1452, 1455, 1470, 1473, 1487, 1532, 1628, 1650, 3045, 3048, 3058, 3150, 3164, 3165, 3180, 3182, 3188, 3198, 3207, 3212
Zero-point energy: 525 kJ/mol
Entropy at 298.15 K (vibrations below 60 cm^-1 counted as 60): 497.7 J/(mol K)
Rotational constants (GHz): 0.775, 0.496, 0.386

26
C[S@](=O)[C@@H](c1ccccc1)S(C)(=O)=O
C 2.7200 -0.2854 0.9287
S 1.4811 0.6419 1.8405
O 0.7128 -0.3438 2.6404
C 0.4661 1.0962 0.3721
C 0.0749 -0.0044 -0.5657
C 0.2133 0.2071 -1.9382
C -0.1404 -0.7851 -2.8437
C -0.6277 -2.0038 -2.3845
C -0.7628 -2.2227 -1.0178
C -0.4211 -1.2286 -0.1076
S -0.9226 2.1169 0.9232
C -2.0419 1.0152 1.7185
O -1.5389 2.6238 -0.2664
O -0.3948 3.0187 1.9044
H 2.2559 -1.1285 0.4235
H 3.2123 0.3786 0.2193
H 3.4340 -0.6300 1.6726
H 1.0667 1.8505 -0.1469
H 0.5839 1.1586 -2.2956
H -0.0367 -0.6053 -3.9041
H -0.9007 -2.7777 -3.0874
H -1.1364 -3.1701 -0.6558
H -0.5122 -1.4058 0.9545
H -1.5105 0.4919 2.5098
H -2.8197 1.6593 2.1237
H -2.4545 0.3323 0.9827

## C[S@](=O)[C@@H](c1ccccc1)c1ccc(C#N)cc1, C15H13NOS

Harmonic vibrations (cm^-1): 31, 38, 54, 69, 83, 108, 130, 163, 213, 228, 245, 251, 268, 289, 353, 395, 407, 411, 455, 482, 530, 549, 562, 622, 631, 645, 699, 707, 715, 740, 754, 790, 824, 852, 861, 871, 885, 930, 953, 972, 978, 985, 1007, 1010, 1019, 1042, 1051, 1102, 1105, 1132, 1174, 1182, 1202, 1206, 1210, 1218, 1234, 1285, 1317, 1332, 1335, 1353, 1372, 1445, 1452, 1469, 1488, 1531, 1546, 1607, 1630, 1649, 1659, 2280, 3043, 3049, 3151, 3159, 3165, 3180, 3186, 3196, 3198, 3208, 3210, 3212, 3222
Zero-point energy: 631 kJ/mol
Entropy at 298.15 K (vibrations below 60 cm^-1 counted as 60): 540.6 J/(mol K)
Rotational constants (GHz): 0.646, 0.234, 0.202

31
C[S@](=O)[C@@H](c1ccccc1)c1ccc(C#N)cc1
C -1.2006 -2.1352 2.4364
S -1.8264 -0.7218 1.5273
O -2.5397 -1.2783 0.3515
C -0.1876 -0.0737 0.9599
C 0.5809 -1.0925 0.1667
C 0.1717 -1.4804 -1.1103
C 0.8817 -2.4524 -1.8050
C 2.0064 -3.0435 -1.2391
C 2.4218 -2.6596 0.0306
C 1.7089 -1.6921 0.7290
C -0.3884 1.2462 0.2535
C -1.4220 1.4619 -0.6613
C -1.5477 2.6874 -1.3011
C -0.6374 3.7100 -1.0365
C -0.7677 4.9765 -1.6971
N -0.8714 6.0001 -2.2291
C 0.3992 3.5045 -0.1246
C 0.5139 2.2798 0.5130
H -0.6641 -2.7897 1.7530
H -2.0766 -2.6398 2.8361
H -0.5600 -1.7982 3.2500
H 0.3388 0.1203 1.8982
H -0.7045 -1.0339 -1.5546
H 0.5538 -2.7490 -2.7911
H 2.5566 -3.7963 -1.7850
H 3.2973 -3.1096 0.4767
H 2.0336 -1.3952 1.7187
H -2.1381 0.6776 -0.8613
H -2.3507 2.8554 -2.0035
H 1.1005 4.3001 0.0797
H 1.3180 2.1215 1.2195

## C[S@](=O)[C@H](c1ccccc1)c1ccc(F)cc1, C14H13FOS

Harmonic vibrations (cm^-1): 34, 45, 59, 74, 82, 124, 178, 201, 237, 245, 266, 282, 326, 361, 376, 413, 418, 426, 484, 523, 556, 622, 625, 651, 691, 712, 716, 740, 771, 814, 828, 849, 858, 866, 881, 941, 953, 958, 975, 979, 994, 1010, 1018, 1035, 1051, 1098, 1108, 1120, 1172, 1178, 1184, 1202, 1204, 1230, 1268, 1293, 1321, 1329, 1330, 1350, 1373, 1448, 1455, 1470, 1487, 1532, 1550, 1629, 1641, 1651, 1657, 3044, 3047, 3150, 3163, 3176, 3180, 3191, 3199, 3203, 3204, 3210, 3218, 3219
Zero-point energy: 614 kJ/mol
Entropy at 298.15 K (vibrations below 60 cm^-1 counted as 60): 521.0 J/(mol K)
Rotational constants (GHz): 0.643, 0.289, 0.222

30
C[S@](=O)[C@H](c1ccccc1)c1ccc(F)cc1
C -0.6669 -0.3370 3.1199
S -1.2025 0.7453 1.7879
O -2.6816 0.6552 1.7701
C -0.5842 -0.3209 0.4008
C 0.9085 -0.4426 0.5057
C 1.4999 -1.7058 0.5206
C 2.8762 -1.8447 0.6577
C 3.6808 -0.7183 0.7906
C 3.1016 0.5457 0.7798
C 1.7251 0.6841 0.6372
C -1.1356 0.2198 -0.8963
C -2.4938 0.0306 -1.1713
C -3.0603 0.5160 -2.3416
C -2.2506 1.1918 -3.2364
F -2.7892 1.6584 -4.3748
C -0.9047 1.3954 -3.0022
C -0.3516 0.9046 -1.8239
H 0.4173 -0.4181 3.1322
H -1.0243 0.1207 4.0389
H -1.1382 -1.3088 2.9810
H -1.0501 -1.2889 0.6017
H 0.8759 -2.5850 0.4247
H 3.3185 -2.8309 0.6650
H 4.7501 -0.8253 0.9033
H 3.7195 1.4264 0.8839
H 1.2831 1.6715 0.6354
H -3.1125 -0.4856 -0.4519
H -4.1078 0.3769 -2.5630
H -0.3062 1.9220 -3.7304
H 0.7038 1.0477 -1.6447